Bond dissociation enthalpies of CSCC(=O)SCCC(=O)O, computed (gas phase, 298.15 K, machine-learned potential, ±2 kJ/mol):

bond	radicals formed	bond dissociation enthalpy (kJ/mol)
C-S	[CH3] (methyl radical) + O=C(O)CCSC(=O)C[S]	315.1
C-S	C[S] + [CH2]C(=O)SCCC(=O)O	283.1
C-C	[CH2]SC + O=[C]SCCC(=O)O	318.0
C-S	CSC[C]=O + O=C(O)CC[S]	320.5
C-S	CSCC(=O)[S] + [CH2]CC(=O)O	307.0
C-C	[CH2]SC(=O)CSC + [CH2]C(=O)O	338.8
C-C	[CH2]CSC(=O)CSC + O=[C]O	387.3
C-O	CSCC(=O)SCC[C]=O + [OH] (hydroxyl radical)	459.1
C-H	[CH2]SCC(=O)SCCC(=O)O + [H] (hydrogen atom)	395.8
C-H	CS[CH]C(=O)SCCC(=O)O + [H] (hydrogen atom)	354.8
C-H	CSCC(=O)S[CH]CC(=O)O + [H] (hydrogen atom)	407.0
C-H	CSCC(=O)SC[CH]C(=O)O + [H] (hydrogen atom)	393.8
O-H	CSCC(=O)SCCC([O])=O + [H] (hydrogen atom)	461.7